Distorted molecules: calculated positions (Å) and forces (kJ/mol/Å, ±0.9); atoms in the order of the SMILES, hydrogens last

C=C[C@H](OC)O/C=C\CC(C)=O

Energy above the relaxed shape: 632.9 kJ/mol

{"atoms": ["C", "C", "C", "O", "C", "O", "C", "C", "C", "C", "C", "O", "H", "H", "H", "H", "H", "H", "H", "H", "H", "H", "H", "H", "H", "H"],
 "positions": [[-1.222, -1.435, 3.413], [-1.421, -0.414, 2.444], [-1.42, -0.609, 0.912], [-1.403, -1.86, 0.538], [-1.539, -2.095, -0.741], [-0.414, 0.177, 0.311], [0.929, -0.062, 0.617], [1.823, 0.759, 0.33], [1.806, 2.177, -0.553], [1.915, 1.794, -2.145], [0.733, 1.196, -2.916], [3.063, 2.14, -2.542], [-1.383, -2.469, 2.96], [-1.045, -1.237, 4.399], [-1.295, 0.637, 2.877], [-2.309, -0.221, 0.612], [-0.948, -1.528, -1.263], [-1.547, -3.216, -0.752], [-2.569, -1.895, -0.967], [1.156, -1.024, 1.256], [2.949, 0.312, 0.397], [0.608, 2.252, -0.252], [2.29, 2.725, -0.144], [0.998, 0.918, -3.767], [-0.023, 1.981, -2.914], [0.168, 0.431, -2.254]],
 "forces": [[-168.3, 39.0, -656.1], [197.0, -124.8, 323.2], [116.9, 177.0, 319.4], [183.8, -216.0, 512.2], [-471.5, -499.3, 5.8], [67.9, 43.3, -27.6], [-463.4, -512.6, 290.4], [842.6, 384.8, -343.3], [-1594.7, -1601.6, -735.8], [359.0, 234.6, 271.0], [-231.5, 207.6, 906.5], [-328.5, -151.8, -54.7], [59.2, 120.1, 120.0], [20.6, 33.4, 222.1], [-33.5, -127.0, -121.5], [-249.6, 191.5, -140.8], [351.1, 222.1, -351.9], [89.8, 94.1, -112.6], [-81.0, 52.9, -92.2], [-64.0, 181.3, -151.6], [-263.8, 116.4, 36.1], [264.4, 103.4, -109.5], [1053.4, 1180.2, 751.5], [195.9, -250.4, -703.8], [13.3, 26.1, -44.8], [135.2, 75.7, -111.9]]}

C=C/C=C(/CC(=O)O)C(=O)OC

Energy above the relaxed shape: 58.4 kJ/mol

{"atoms": ["C", "C", "C", "C", "C", "C", "O", "O", "C", "O", "O", "C", "H", "H", "H", "H", "H", "H", "H", "H", "H", "H"],
 "positions": [[-2.788, 1.364, 2.471], [-1.778, 1.298, 1.593], [-1.422, 0.04, 0.963], [-0.351, -0.225, -0.025], [-0.249, -1.579, -0.496], [1.103, -2.151, -0.153], [1.919, -1.651, 0.573], [1.295, -3.339, -0.763], [0.469, 0.863, -0.417], [0.643, 1.946, 0.086], [1.108, 0.469, -1.535], [2.069, 1.407, -2.027], [-3.059, 2.295, 2.946], [-3.361, 0.484, 2.734], [-1.202, 2.175, 1.342], [-2.037, -0.808, 1.253], [-1.005, -2.26, -0.106], [-0.341, -1.589, -1.582], [2.167, -3.647, -0.485], [2.838, 1.578, -1.278], [2.491, 0.953, -2.915], [1.588, 2.351, -2.268]],
 "forces": [[-17.5, -5.1, 13.3], [30.8, -19.8, -33.8], [283.0, -44.0, -246.6], [-577.5, 147.8, 548.4], [84.6, -115.2, -114.2], [13.3, -32.9, -12.4], [-2.4, 0.3, -1.1], [5.5, -2.1, 3.4], [136.4, 47.1, -101.3], [-21.5, -1.7, 13.1], [54.5, 34.2, -50.5], [-0.5, -2.9, -1.2], [0.6, -0.3, -0.4], [1.4, 2.6, -0.4], [0.7, -0.1, 0.1], [8.8, -4.1, -11.9], [-5.8, 23.0, 10.7], [5.5, -27.3, -9.1], [-2.0, -0.9, -0.8], [-0.8, 0.4, -0.9], [2.8, -0.2, -3.9], [0.0, 1.2, -0.5]]}

O=NOc1ccc(Cl)cc1

Energy above the relaxed shape: 10.0 kJ/mol

{"atoms": ["O", "N", "O", "C", "C", "C", "C", "Cl", "C", "C", "H", "H", "H", "H"],
 "positions": [[-1.12, -0.831, 3.862], [-0.804, -0.247, 2.891], [-0.517, -1.224, 1.813], [-0.176, -0.537, 0.613], [-0.985, 0.486, 0.133], [-0.657, 1.101, -1.044], [0.502, 0.723, -1.704], [0.922, 1.448, -3.211], [1.281, -0.308, -1.21], [0.959, -0.927, -0.024], [-1.902, 0.711, 0.678], [-1.264, 1.901, -1.434], [2.168, -0.606, -1.767], [1.583, -1.724, 0.395]],
 "forces": [[33.9, 74.7, -100.6], [-27.5, -106.8, 76.4], [15.3, 83.4, -72.0], [-101.1, -19.7, 177.6], [-67.6, -67.0, 88.5], [16.5, 72.6, -43.8], [-14.7, -33.7, -10.3], [2.0, 13.6, -5.6], [89.4, 9.7, -78.4], [83.8, -83.3, 6.0], [30.9, 10.8, -25.1], [-8.3, 1.9, -9.3], [-21.7, 6.8, 17.5], [-30.9, 36.9, -20.8]]}

C#C[C@H]1C[C@H]1/C=C/O

Energy above the relaxed shape: 59.9 kJ/mol

{"atoms": ["C", "C", "C", "C", "C", "C", "C", "O", "H", "H", "H", "H", "H", "H", "H", "H"],
 "positions": [[1.333, -2.485, -0.842], [1.314, -1.559, -0.069], [1.279, -0.448, 0.842], [1.551, 0.943, 0.321], [0.157, 0.578, 0.739], [-0.908, 0.417, -0.264], [-2.168, 0.781, -0.03], [-3.213, 0.67, -0.898], [1.365, -3.468, -1.651], [1.627, -0.667, 1.841], [2.122, 1.609, 0.949], [1.738, 1.028, -0.739], [-0.17, 0.972, 1.692], [-0.638, -0.025, -1.218], [-2.483, 1.217, 0.907], [-2.896, 0.27, -1.712]],
 "forces": [[11.5, -365.6, -302.0], [0.0, 5.9, 5.9], [-0.2, 1.6, 1.6], [1.1, 1.3, -0.5], [-0.5, -0.5, 1.3], [-0.9, -0.2, -2.0], [1.5, 0.6, 2.5], [0.1, -1.3, -3.9], [-11.6, 357.5, 294.7], [0.0, -0.3, -0.5], [-0.2, -0.2, 0.0], [0.2, 0.2, 0.0], [0.3, 0.5, 0.2], [0.1, -0.2, 0.3], [-0.3, -0.3, -0.5], [-0.9, 1.0, 2.7]]}